# Bond dissociation enthalpies (computed, isolated molecules, 298.15 K, ±1.9 kJ/mol)

## CC(C)(C)CCCN

bond,radicals formed,bond dissociation enthalpy (kJ/mol)
C-C,[CH3] + C[C](C)CCCN,363.4
C-C,C[C](C)C + [CH2]CCN,358.4
C-C,[CH2]C(C)(C)C + [CH2]CN,371.9
C-C,[CH2]CC(C)(C)C + [CH2]N,339.7
C-N,[CH2]CCC(C)(C)C + [NH2],357.6
C-H,[CH2]C(C)(C)CCCN + [H],426.6
C-H,CC(C)(C)[CH]CCN + [H],414.5
C-H,CC(C)(C)C[CH]CN + [H],412.7
C-H,CC(C)(C)CC[CH]N + [H],385.7
N-H,CC(C)(C)CCC[NH] + [H],415.4

## CC(C)(C)CCCO

bond,radicals formed,bond dissociation enthalpy (kJ/mol)
C-C,[CH3] + C[C](C)CCCO,362.9
C-C,C[C](C)C + [CH2]CCO,358.8
C-C,[CH2]C(C)(C)C + [CH2]CO,371.9
C-C,[CH2]CC(C)(C)C + [CH2]O,357.8
C-O,[CH2]CCC(C)(C)C + [OH],393.6
C-H,[CH2]C(C)(C)CCCO + [H],426.4
C-H,CC(C)(C)[CH]CCO + [H],412.8
C-H,CC(C)(C)C[CH]CO + [H],411.2
C-H,CC(C)(C)CC[CH]O + [H],397.5
O-H,CC(C)(C)CCC[O] + [H],437.1

## CC(C)(C)CCCl

bond,radicals formed,bond dissociation enthalpy (kJ/mol)
C-C,[CH3] + C[C](C)CCCl,361.5
C-C,C[C](C)C + [CH2]CCl,358.1
C-C,[CH2]C(C)(C)C + [CH2]Cl,369.0
C-Cl,[CH2]CC(C)(C)C + [Cl],352.2
C-H,[CH2]C(C)(C)CCCl + [H],426.1
C-H,CC(C)(C)[CH]CCl + [H],411.6
C-H,CC(C)(C)C[CH]Cl + [H],404.1

## CC(C)(C)CCN

bond,radicals formed,bond dissociation enthalpy (kJ/mol)
C-C,[CH3] + C[C](C)CCN,361.3
C-C,C[C](C)C + [CH2]CN,358.2
C-C,[CH2]C(C)(C)C + [CH2]N,340.1
C-N,[CH2]CC(C)(C)C + [NH2],353.1
C-H,[CH2]C(C)(C)CCN + [H],429.1
C-H,CC(C)(C)[CH]CN + [H],416.8
C-H,CC(C)(C)C[CH]N + [H],380.6
N-H,CC(C)(C)CC[NH] + [H],416.4